Enthalpies of isomers (computed, gas phase, 298.15 K)

**C6H6N2O3 (±0.9 kJ/mol)**

isomer,relative enthalpy (kJ/mol)
N#CCCC(=O)/N=C\C(=O)O,0
N#CCCC(=O)/N=C/C(=O)O,3

**C8H12O2 (±0.8 kJ/mol)**

isomer,relative enthalpy (kJ/mol)
CC(=O)CC/C=C/[C@H]1CO1,0
CC(=O)CC/C=C\[C@H]1CO1,0

**C4H8F2Si (±0.7 kJ/mol)**

isomer,relative enthalpy (kJ/mol)
FC(F)/C=C/C[SiH3],0
FC(F)/C=C\C[SiH3],8

**C8H14O2S (±0.9 kJ/mol)**

isomer,relative enthalpy (kJ/mol)
C=CO[C@H](/C=C/[S@@](C)=O)CC,0
C=CO[C@H](/C=C/[S@](C)=O)CC,3
C=CO[C@H](/C=C\[S@@](C)=O)CC,11
C=CO[C@H](/C=C\[S@](C)=O)CC,14

**C14H14N4O5S (±4 kJ/mol)**

isomer,relative enthalpy (kJ/mol)
NC(=O)N(c1ccccc1)S(=O)(=O)c1cc(C(=O)CCO)ncn1,0
CNc1cc(O)cc(C(=O)Cc2nnccc2C=O)c1S(N)(=O)=O,121

**C11H9NO (±1 kJ/mol)**

isomer,relative enthalpy (kJ/mol)
C#C/N=C/C=C/Oc1ccccc1,0
C#C/N=C\C=C\Oc1ccccc1,1
C#C/N=C/C=C\Oc1ccccc1,2
C#C/N=C\C=C/Oc1ccccc1,4